## Binding of pairs of molecules, computed (gas phase, best geometry found, against the relaxed molecules far apart, machine-learned potential, ±0.4 kJ/mol)

pair: interaction energy (kJ/mol) | closest contact
bromide, [Br-] with thiophene, c1ccsc1: -34.7 | Br···H 2.51 Å
ammonia, N with phenol, Oc1ccccc1: -37.2 | N···H 1.88 Å